## Reaction enthalpies from bond strengths (computed, isolated molecules, 298.15 K, bond dissociation enthalpies in kJ/mol, ±2 kJ/mol)

NC1CCC(N)CC1 + hydrogen chloride (Cl) -> NC1CCC(N)C(Cl)C1 + hydrogen ([H][H])
Broken: C-H in NC1CCC(N)CC1 417, Cl-H in hydrogen chloride (Cl) 431
Formed: C-Cl in NC1CCC(N)C(Cl)C1 364, H-H in hydrogen ([H][H]) 435
ΔH = 848 - 799 = 49 kJ/mol